Isomers (computed, isolated molecules, 298.15 K)

C6H12O2 (±0.016 eV):

isomer: relative enthalpy (eV)
- CC(=O)OCC(C)C: 0.000
- C/C=C(\O)CCCO: 1.029
- CC[C@@H](O)/C=C/CO: 1.317
- CO/C=C(\C)CCO: 1.620

C8H13NO (±0.009 eV):

- C=CC[N@@]1C[C@@H]1CC(C)=O: 0.000
- C=CC[N@@]1C[C@H]1CC(C)=O: 0.146

C11H12O (±0.01 eV):

- C#CC/C=C/OCC(=C)C#CC: 0.000
- C#CC/C=C\OCC(=C)C#CC: 0.004

C16H21N5OS2 (±0.04 eV):

- CC(C)(C)[C@@H]1[C@@H](CCc2cnsn2)N[C@@]2(C(=O)c3ncsn3)C[C@@H]12: 0.000
- ON[C@@H]1CSC[C@H](/C=N/[C@H]2CCCc3cnc4[nH]ncc4c3S2)C1: 0.924